Bond lengths and angles (computed, gas phase, atoms numbered as in the SMILES, hydrogens last)

Cl/C=C(/Oc1ccccc1)C1CC1

bond     length (Å)
Cl1-C2   1.727
C2=C3    1.338
C3-O4    1.373
O4-C5    1.384
C5:C6    1.388
C6:C7    1.390
C7:C8    1.392
C8:C9    1.390
C9:C10   1.392
C3-C11   1.470
C11-C12  1.509
C12-C13  1.496
C10:C5   1.386
C13-C11  1.510
C2-H14   1.076
C6-H15   1.081
C7-H16   1.081
C8-H17   1.080
C9-H18   1.081
C10-H19  1.080
C11-H20  1.077
C12-H21  1.079
C12-H22  1.078
C13-H23  1.079
C13-H24  1.079

angle       value (degrees)
Cl1-C2-C3   122.1
C2-C3-O4    122.2
C2-C3-C11   125.8
O4-C3-C11   112.0
C3-O4-C5    117.6
O4-C5-C6    119.6
O4-C5-C10   118.9
C6-C5-C10   121.4
C5-C6-C7    119.1
C6-C7-C8    120.3
C7-C8-C9    119.9
C8-C9-C10   120.3
C9-C10-C5   119.1
C3-C11-C12  119.8

Cl/C=C(/c1cccs1)C1CC1

bond     length (Å)
Cl1-C2   1.720
C2=C3    1.342
C3-C4    1.465
C4:C5    1.373
C5:C6    1.420
C6:C7    1.365
C7:S8    1.712
C3-C9    1.491
C9-C10   1.504
C10-C11  1.500
S8:C4    1.727
C11-C9   1.505
C2-H12   1.079
C5-H13   1.079
C6-H14   1.079
C7-H15   1.077
C9-H16   1.083
C10-H17  1.079
C10-H18  1.080
C11-H19  1.079
C11-H20  1.079

angle       value (degrees)
Cl1-C2-C3   123.3
C2-C3-C4    119.6
C2-C3-C9    121.7
C4-C3-C9    118.6
C3-C4-C5    127.3
C3-C4-S8    122.2
C5-C4-S8    110.4
C4-C5-C6    113.1
C5-C6-C7    112.4
C6-C7-S8    111.6
C7-S8-C4    92.3
C3-C9-C10   120.7
C3-C9-C11   119.4
C10-C9-C11  59.8

Cl/C=C(\c1cccs1)C1CC1

bond     length (Å)
Cl1-C2   1.723
C2=C3    1.341
C3-C4    1.463
C4:C5    1.376
C5:C6    1.417
C6:C7    1.366
C7:S8    1.706
C3-C9    1.492
C9-C10   1.510
C10-C11  1.502
S8:C4    1.732
C11-C9   1.500
C2-H12   1.077
C5-H13   1.076
C6-H14   1.079
C7-H15   1.077
C9-H16   1.083
C10-H17  1.079
C10-H18  1.080
C11-H19  1.079
C11-H20  1.079

angle       value (degrees)
Cl1-C2-C3   126.1
C2-C3-C4    125.9
C2-C3-C9    118.3
C4-C3-C9    115.8
C3-C4-C5    130.8
C3-C4-S8    119.0
C5-C4-S8    110.2
C4-C5-C6    113.2
C5-C6-C7    112.5
C6-C7-S8    111.8
C7-S8-C4    92.4
C3-C9-C10   119.5
C3-C9-C11   122.6
C10-C9-C11  59.9

ClC/C(=C/C1CCC1)C1CC1

bond     length (Å)
Cl1-C2   1.802
C2-C3    1.493
C3=C4    1.341
C4-C5    1.485
C5-C6    1.552
C6-C7    1.543
C7-C8    1.543
C3-C9    1.490
C9-C10   1.507
C10-C11  1.502
C8-C5    1.551
C11-C9   1.502
C2-H12   1.085
C2-H13   1.087
C4-H14   1.088
C5-H15   1.088
C6-H16   1.088
C6-H17   1.091
C7-H18   1.089
C7-H19   1.087
C8-H20   1.091
C8-H21   1.088
C9-H22   1.082
C10-H23  1.081
C10-H24  1.079
C11-H25  1.080
C11-H26  1.079

angle       value (degrees)
Cl1-C2-C3   110.9
C2-C3-C4    119.4
C2-C3-C9    116.0
C4-C3-C9    124.6
C3-C4-C5    127.1
C4-C5-C6    118.6
C4-C5-C8    118.2
C6-C5-C8    87.4
C5-C6-C7    88.4
C6-C7-C8    87.9
C7-C8-C5    88.4
C3-C9-C10   119.2
C3-C9-C11   121.3
C10-C9-C11  59.9

ClC/C(=C/c1ccc(Cl)cc1)C1CC1

bond     length (Å)
Cl1-C2   1.802
C2-C3    1.494
C3=C4    1.344
C4-C5    1.468
C5:C6    1.399
C6:C7    1.388
C7:C8    1.388
C8-Cl9   1.731
C8:C10   1.389
C10:C11  1.388
C3-C12   1.488
C12-C13  1.509
C13-C14  1.502
C11:C5   1.398
C14-C12  1.500
C2-H15   1.086
C2-H16   1.085
C4-H17   1.086
C6-H18   1.082
C7-H19   1.080
C10-H20  1.080
C11-H21  1.080
C12-H22  1.083
C13-H23  1.079
C13-H24  1.081
C14-H25  1.079
C14-H26  1.080

angle       value (degrees)
Cl1-C2-C3   110.3
C2-C3-C4    118.6
C2-C3-C12   115.4
C4-C3-C12   126.1
C3-C4-C5    128.3
C4-C5-C6    118.9
C4-C5-C11   122.8
C6-C5-C11   118.2
C5-C6-C7    121.4
C6-C7-C8    119.0
C7-C8-Cl9   119.6
C7-C8-C10   121.0
Cl9-C8-C10  119.4
C8-C10-C11  119.4

ClC/C(=C\c1ccc(Cl)cc1)C1CC1

bond     length (Å)
Cl1-C2   1.803
C2-C3    1.494
C3=C4    1.343
C4-C5    1.471
C5:C6    1.399
C6:C7    1.387
C7:C8    1.389
C8-Cl9   1.731
C8:C10   1.388
C10:C11  1.390
C3-C12   1.487
C12-C13  1.497
C13-C14  1.505
C11:C5   1.398
C14-C12  1.508
C2-H15   1.084
C2-H16   1.086
C4-H17   1.085
C6-H18   1.082
C7-H19   1.080
C10-H20  1.080
C11-H21  1.081
C12-H22  1.083
C13-H23  1.079
C13-H24  1.079
C14-H25  1.079
C14-H26  1.080

angle       value (degrees)
Cl1-C2-C3   111.1
C2-C3-C4    123.1
C2-C3-C12   114.6
C4-C3-C12   122.3
C3-C4-C5    127.9
C4-C5-C6    118.7
C4-C5-C11   123.0
C6-C5-C11   118.3
C5-C6-C7    121.4
C6-C7-C8    119.0
C7-C8-Cl9   119.4
C7-C8-C10   121.0
Cl9-C8-C10  119.6
C8-C10-C11  119.4